Computed positions (Å), displacements from the relaxed shape (Å), forces (kJ/mol/Å, ±0.9) and work on the way back, half of force times distance (kJ/mol), distorted molecules. Atoms in the order of the SMILES, hydrogens last

C[S@@](=O)[C@H](C=O)/C=C/[N+](=O)[O-]

atom  x (Å)   y (Å)   z (Å)   dx (Å)  dy (Å)  dz (Å)  Fx (kJ/mol/Å)  Fy (kJ/mol/Å)  Fz (kJ/mol/Å)  work (kJ/mol)
C1    1.884   -1.048  -0.117  0.000   0.000   0.000   -0.9           -18.9          34.7           0.0
S2    0.326   -1.880  -0.428  0.000   0.000   0.000   -187.2         -112.0         399.8          0.0
O3    -0.391  -2.371  1.281   -0.166  -0.113  0.394   205.0          171.1          -475.5         120.4
C4    -0.666  -0.373  -0.960  0.000   0.000   0.000   -19.1          -45.5          49.0           0.0
C5    -0.231  -0.024  -2.361  0.000   0.000   0.000   21.5           -5.6           -20.1          0.0
O6    0.578   0.837   -2.605  0.000   0.000   0.000   -8.4           -4.3           7.2            0.0
C7    -0.514  0.718   0.026   0.000   0.000   0.000   4.5            14.0           10.6           0.0
C8    -1.132  0.683   1.202   0.000   0.000   0.000   -7.6           -1.7           -0.9           0.0
N9    -0.912  1.748   2.172   0.000   0.000   0.000   -3.3           1.5            5.8            0.0
O10   -0.099  2.623   1.917   0.000   0.000   0.000   2.9            1.6            -2.0           0.0
O11   -1.580  1.679   3.196   0.000   0.000   0.000   2.4            -0.1           -6.2           0.0
H12   2.596   -1.834  0.119   0.000   0.000   0.000   0.5            1.9            2.1            0.0
H13   1.763   -0.384  0.734   0.000   0.000   0.000   2.0            -0.9           -1.2           0.0
H14   2.200   -0.504  -1.007  0.000   0.000   0.000   -12.0          -3.7           -2.6           0.0
H15   -1.667  -0.803  -0.970  0.000   0.000   0.000   -2.3           6.1            -1.7           0.0
H16   -0.667  -0.641  -3.162  0.000   0.000   0.000   -2.1           1.2            1.4            0.0
H17   0.159   1.532   -0.204  0.000   0.000   0.000   0.3            0.6            -0.4           0.0
H18   -1.810  -0.074  1.559   0.000   0.000   0.000   3.8            -5.6           0.0            0.0

Sum of the work: 120.4 kJ/mol. Energy above the relaxed shape: 197.1 kJ/mol

CN(/C=C\c1ccc(Cl)cc1)C[N+](=O)[O-]

atom  x (Å)   y (Å)   z (Å)   dx (Å)  dy (Å)  dz (Å)  Fx (kJ/mol/Å)  Fy (kJ/mol/Å)  Fz (kJ/mol/Å)  work (kJ/mol)
C1    -0.401  -3.181  -0.763  0.021   -0.008  0.022   -93.2          98.7           -126.6         2.8
N2    -0.138  -1.783  -0.406  0.002   0.005   0.032   -6.0           -6.9           -128.1         2.1
C3    0.278   -0.972  -1.517  -0.007  0.015   -0.001  -3.4           -66.1          83.5           0.5
C4    0.315   0.358   -1.561  0.000   0.004   0.007   2.3            89.2           -66.6          0.1
C5    -0.172  1.339   -0.568  -0.011  0.009   0.012   -7.7           -140.5         -29.9          0.8
C6    0.444   2.553   -0.536  0.003   -0.039  -0.008  45.7           251.0          57.2           5.1
C7    0.008   3.567   0.375   -0.004  0.006   0.007   28.0           -100.3         -57.7          0.6
C8    -1.030  3.261   1.234   0.018   -0.013  0.016   3.3            31.9           0.6            0.2
Cl9   -1.599  4.460   2.367   -0.006  -0.013  0.026   9.6            -23.7          -19.8          0.1
C10   -1.662  2.014   1.186   0.019   -0.025  0.011   -91.0          54.2           107.3          1.0
C11   -1.248  1.058   0.314   -0.013  -0.018  0.034   201.6          213.2          -95.1          4.8
C12   0.498   -1.578  0.816   0.024   -0.002  0.008   -118.1         -61.4          84.7           1.0
N13   1.938   -2.047  0.868   -0.003  -0.003  -0.007  3.8            -50.8          -169.3         -0.7
O14   2.435   -1.960  1.950   -0.035  -0.009  -0.018  93.9           1.5            126.5          2.8
O15   2.482   -2.477  -0.163  0.018   -0.013  -0.021  -59.9          44.9           95.2           1.8
H16   0.472   -3.705  -1.142  0.002   -0.002  -0.013  11.6           -6.7           6.1            0.0
H17   -0.834  -3.667  0.076   -0.016  0.017   -0.015  -8.6           -52.3          80.8           1.0
H18   -1.210  -3.173  -1.534  -0.031  0.026   0.030   76.2           -8.9           41.3           0.7
H19   0.653   -1.516  -2.366  0.022   0.030   0.012   0.7            -26.1          -15.8          0.5
H20   0.757   0.796   -2.487  -0.005  0.024   -0.027  -38.1          -39.7          86.1           1.5
H21   1.276   2.832   -1.212  0.014   0.018   -0.016  -62.6          -47.9          39.6           1.2
H22   0.489   4.533   0.384   0.001   0.003   -0.026  -4.7           0.7            7.7            0.1
H23   -2.517  1.835   1.844   -0.002  -0.005  0.013   36.9           6.3            -21.7          0.2
H24   -1.717  0.167   0.208   0.018   0.048   -0.029  -135.8         -244.2         -3.7           7.0
H25   0.524   -0.528  1.065   -0.005  -0.002  -0.012  21.4           17.4           18.7           0.2
H26   -0.047  -2.140  1.647   -0.035  -0.004  0.044   93.9           66.8           -100.6         4.0

Sum of the work: 39.3 kJ/mol. Energy above the relaxed shape: 39.1 kJ/mol

CS(=O)(=O)CCCl

atom  x (Å)   y (Å)   z (Å)   dx (Å)  dy (Å)  dz (Å)  Fx (kJ/mol/Å)  Fy (kJ/mol/Å)  Fz (kJ/mol/Å)  work (kJ/mol)
C1    1.255   0.568   1.234   -0.119  -0.036  0.159   653.3          923.7          -1117.0        144.3
S2    0.908   -0.026  -0.538  -0.116  -0.052  0.016   534.5          432.4          15.9           42.1
O3    1.336   -1.393  -0.592  0.041   -0.011  0.008   -64.9          -31.0          -34.8          1.3
O4    1.637   1.021   -1.427  -0.024  0.103   0.050   -271.0         -324.3         243.4          7.4
C5    -0.787  0.161   -0.759  -0.053  -0.076  0.036   -13.1          361.7          -158.3         16.2
C6    -1.616  -0.838  -0.083  -0.014  -0.021  0.065   499.4          -291.9         68.7           -1.8
Cl7   -1.896  -0.450  1.565   -0.065  0.080   -0.035  -1.8           -15.0          131.6          2.8
H8    2.384   0.591   1.245   -0.069  0.080   0.068   -81.5          -63.9          -34.9          0.9
H9    1.005   -0.072  1.767   0.145   -0.057  -0.034  -489.2         -902.3         905.3          25.1
H10   1.156   1.646   1.170   0.080   0.000   0.015   -139.2         -11.0          89.5           4.9
H11   -0.811  0.090   -1.918  0.006   -0.069  -0.037  -45.9          20.2           173.2          4.0
H12   -1.056  1.306   -0.376  -0.052  0.056   0.127   69.5           -283.2         -125.4         17.7
H13   -2.457  -0.779  -0.536  0.137   0.023   0.053   -564.0         -5.4           -262.1         45.6
H14   -1.161  -1.902  -0.320  0.000   -0.100  -0.061  -86.1          189.9          104.9          12.7

Sum of the work: 323.4 kJ/mol. Energy above the relaxed shape: 320.9 kJ/mol

CC(=O)N[C@@H]1C[C@H]1C(C)=O

atom  x (Å)   y (Å)   z (Å)   dx (Å)  dy (Å)  dz (Å)  Fx (kJ/mol/Å)  Fy (kJ/mol/Å)  Fz (kJ/mol/Å)  work (kJ/mol)
C1    2.466   2.293   0.061   0.021   -0.054  0.057   -168.0         241.5          -413.8         20.1
C2    1.282   1.384   -0.186  0.048   -0.094  0.037   659.6          220.2          -1243.3        17.5
O3    1.038   1.030   -1.431  0.134   -0.070  -0.098  28.6           45.2           468.5          22.6
N4    0.619   1.318   0.799   0.080   0.192   -0.099  -982.1         -441.1         936.7          128.0
C5    -0.609  0.481   0.865   0.063   0.096   0.060   -355.9         -184.9         -305.1         29.2
C6    -1.052  -0.656  1.786   -0.134  0.061   0.012   200.8          102.5          -239.9         11.8
C7    -0.573  -1.049  0.193   -0.010  0.004   -0.158  138.7          700.2          955.2          74.8
C8    -1.499  -1.494  -0.552  0.141   -0.001  0.022   -1234.9        -204.4         -562.0         93.1
C9    -1.141  -2.091  -1.867  0.043   0.006   0.005   -419.6         -374.6         126.2          9.8
O10   -2.772  -1.388  -0.289  0.038   -0.072  0.015   335.2          5.6            -10.3          -6.1
H11   3.313   1.930   -0.389  -0.001  0.084   0.028   195.8          -104.1         -90.9          5.7
H12   2.650   2.588   1.006   0.022   0.024   -0.048  42.0           57.0           324.7          6.6
H13   2.285   3.318   -0.539  -0.022  0.038   -0.001  5.9            -222.5         118.5          4.4
H14   0.854   1.441   1.754   0.064   -0.102  -0.022  129.8          90.9           27.1           0.8
H15   -1.559  0.879   0.358   -0.023  -0.037  -0.071  174.3          16.7           70.0           4.8
H16   -2.029  -0.858  2.218   -0.084  0.035   0.160   -5.8           50.7           -87.2          5.8
H17   -0.267  -0.882  2.430   -0.104  0.027   -0.091  120.0          -86.0          111.6          12.5
H18   0.301   -1.447  0.238   -0.139  -0.059  0.099   528.4          -210.8         -10.9          31.0
H19   -0.637  -1.361  -2.286  -0.101  0.021   0.094   336.9          268.5          -251.3         26.0
H20   -2.050  -2.397  -2.587  -0.011  -0.053  -0.094  186.0          65.2           210.7          12.7
H21   -0.648  -2.961  -1.435  -0.056  0.031   0.241   84.4           -35.8          -134.3         19.1

Sum of the work: 530.3 kJ/mol. Energy above the relaxed shape: 530.8 kJ/mol

N#CCc1ccc(N)[nH]1

atom  x (Å)   y (Å)   z (Å)   dx (Å)  dy (Å)  dz (Å)  Fx (kJ/mol/Å)  Fy (kJ/mol/Å)  Fz (kJ/mol/Å)  work (kJ/mol)
N1    1.824   2.309   -2.259  -0.001  0.001   0.001   117.7          2.2            -78.4          0.1
C2    0.873   2.154   -1.644  0.006   -0.049  -0.023  -38.1          31.4           24.4           1.2
C3    -0.322  2.016   -0.875  0.028   0.021   -0.043  -126.1         -24.0          265.2          7.7
C4    -0.290  0.743   0.015   -0.011  -0.003  0.029   112.8          66.9           -295.8         5.0
C5    -0.718  0.476   1.253   0.020   -0.014  0.001   -139.6         168.6          193.6          2.5
C6    -0.472  -0.882  1.536   0.018   0.004   0.007   71.6           -13.3          -170.7         0.0
C7    0.139   -1.432  0.417   0.013   -0.016  -0.005  -63.2          185.2          19.4           1.9
N8    0.637   -2.680  0.131   -0.028  0.003   0.005   192.8          -37.2          139.9          2.4
N9    0.258   -0.419  -0.528  0.017   0.002   -0.014  -85.0          -4.3           147.9          1.8
H10   -1.197  2.015   -1.514  -0.005  0.041   0.013   -4.9           -11.6          -27.6          0.4
H11   -0.471  2.900   -0.180  0.023   0.051   -0.007  40.1           -85.7          -82.4          1.4
H12   -1.232  1.248   1.899   -0.018  0.043   -0.003  72.6           -119.0         -73.8          3.1
H13   -0.709  -1.401  2.399   0.025   0.022   -0.029  -38.7          -79.0          134.9          3.3
H14   -0.004  -3.274  -0.302  0.003   0.013   0.025   -101.4         -99.1          -64.7          1.6
H15   1.009   -3.115  0.989   0.020   0.027   0.026   -36.1          19.3           -88.5          1.3
H16   0.816   -0.492  -1.346  0.028   0.020   0.006   25.8           -0.5           -43.4          -0.2

Sum of the work: 33.4 kJ/mol. Energy above the relaxed shape: 33.6 kJ/mol